Calculated bond lengths and angles (isolated molecules, atoms numbered as in the SMILES, hydrogens last):

**CSC[C@@H](N)Cc1ccccc1**

bond: length (Å)
- C1-S2: 1.802
- S2-C3: 1.807
- C3-C4: 1.521
- C4-N5: 1.457
- C4-C6: 1.532
- C6-C7: 1.503
- C7:C8: 1.396
- C8:C9: 1.390
- C9:C10: 1.391
- C10:C11: 1.390
- C11:C12: 1.391
- C12:C7: 1.394

angle: value (degrees)
- C1-S2-C3: 99.5
- S2-C3-C4: 114.3
- C3-C4-N5: 108.7
- C3-C4-C6: 110.7
- N5-C4-C6: 108.7
- C4-C6-C7: 113.0
- C6-C7-C8: 120.3
- C6-C7-C12: 121.2
- C8-C7-C12: 118.4
- C7-C8-C9: 120.9
- C8-C9-C10: 120.1
- C9-C10-C11: 119.6
- C10-C11-C12: 120.1
- C11-C12-C7: 120.9

**COC(=O)[C@@H]1C[C@@H](NN)CSC[C@H]1Cl**

bond: length (Å)
- C1-O2: 1.433
- O2-C3: 1.338
- C3=O4: 1.206
- C3-C5: 1.509
- C5-C6: 1.544
- C6-C7: 1.527
- C7-N8: 1.460
- N8-N9: 1.429
- C7-C10: 1.529
- C10-S11: 1.805
- S11-C12: 1.806
- C12-C13: 1.521
- C13-Cl14: 1.806
- C13-C5: 1.525

angle: value (degrees)
- C1-O2-C3: 114.5
- O2-C3-O4: 123.9
- O2-C3-C5: 111.9
- O4-C3-C5: 124.0
- C3-C5-C6: 107.0
- C3-C5-C13: 112.8
- C6-C5-C13: 112.2
- C5-C6-C7: 114.6
- C6-C7-N8: 114.3
- C6-C7-C10: 114.1
- N8-C7-C10: 106.0
- C7-N8-N9: 111.2
- C7-C10-S11: 115.7
- C10-S11-C12: 99.3